Calculated conformers (isolated molecules, atoms numbered as in the SMILES, hydrogens last, machine-learned potential, ±0.1 kcal/mol):

**O=C(O[C@@H]1CCCN1)[C@@H]1[C@@H]2CCCN[C@@H]2C[C@@H]2CCCN[C@@H]21**

conformer,shape,relative energy (kcal/mol)
1,O1-C2-O3-C4 -1°; C2-O3-C4-C5 -80°; O1-C2-C9-C10 123°; hydrogen bond N21-H···O1 2.17 Å,0.00
2,O1-C2-O3-C4 5°; C2-O3-C4-C5 -176°; O1-C2-C9-C10 -34°,0.05
3,O1-C2-O3-C4 5°; C2-O3-C4-C5 177°; O1-C2-C9-C10 -6°,0.78
4,O1-C2-O3-C4 2°; C2-O3-C4-C5 -86°; O1-C2-C9-C10 -49°,1.50
5,O1-C2-O3-C4 0°; C2-O3-C4-C5 -179°; O1-C2-C9-C10 173°,3.33

**O=C(O[C@@H]1CCCN1)[C@@H]1[C@@H]2CCCN[C@@H]2C[C@@H]2CCCN[C@H]21**

conformer,shape,relative energy (kcal/mol)
1,O1-C2-O3-C4 3°; C2-O3-C4-C5 -175°; O1-C2-C9-C10 -90°; C2 on C9 equatorial; C11 on C10 axial; N14 on C15 equatorial; C18 on C17 equatorial; N21 on C22 equatorial; C9 on C10 equatorial; C16 on C15 axial; C16 on C17 equatorial; C9 on C22 equatorial,0.00
2,O1-C2-O3-C4 -7°; C2-O3-C4-C5 -77°; O1-C2-C9-C10 -93°; C2 on C9 equatorial; C11 on C10 axial; N14 on C15 equatorial; C18 on C17 equatorial; N21 on C22 equatorial; C9 on C10 equatorial; C16 on C15 axial; C16 on C17 equatorial; C9 on C22 equatorial,1.19
3,O1-C2-O3-C4 3°; C2-O3-C4-C5 -83°; O1-C2-C9-C10 71°; C2 on C9 equatorial; C11 on C10 axial; N14 on C15 equatorial; C18 on C17 equatorial; N21 on C22 equatorial; C9 on C10 equatorial; C16 on C15 axial; C16 on C17 equatorial; C9 on C22 equatorial,2.06
4,O1-C2-O3-C4 0°; C2-O3-C4-C5 -79°; O1-C2-C9-C10 109°; C2 on C9 equatorial; C11 on C10 axial; N14 on C15 equatorial; C18 on C17 equatorial; N21 on C22 equatorial; C9 on C10 equatorial; C16 on C15 axial; C16 on C17 equatorial; C9 on C22 equatorial; hydrogen bond N21-H···O1 2.30 Å,2.85
5,O1-C2-O3-C4 -9°; C2-O3-C4-C5 55°; O1-C2-C9-C10 86°; C2 on C9 equatorial; C11 on C10 axial; N14 on C15 equatorial; C18 on C17 equatorial; N21 on C22 equatorial; C9 on C10 equatorial; C16 on C15 axial; C16 on C17 equatorial; C9 on C22 equatorial,4.29

**O=C(O[C@@H]1CCCN1)[C@@H]1[C@@H]2CCCN[C@H]2C[C@@H]2CCCN[C@H]21**

conformer,shape,relative energy (kcal/mol)
1,O1-C2-O3-C4 -2°; C2-O3-C4-C5 -174°; O1-C2-C9-C10 -115°,0.00
2,O1-C2-O3-C4 0°; C2-O3-C4-C5 -81°; O1-C2-C9-C10 81°,0.29
3,O1-C2-O3-C4 0°; C2-O3-C4-C5 -82°; O1-C2-C9-C10 -121°,0.94
4,O1-C2-O3-C4 4°; C2-O3-C4-C5 -174°; O1-C2-C9-C10 -101°,1.07
5,O1-C2-O3-C4 4°; C2-O3-C4-C5 -149°; O1-C2-C9-C10 75°,5.75